Effects of one substituent (computed, isolated molecules, 298.15 K, ±0.5 kcal/mol)

Bond dissociation enthalpy:

| substituent | molecule | product | bond dissociation enthalpy (kcal/mol) |
| --- | --- | --- | --- |
| hydroxymethyl | C=CCC(O)CCO | C=CCC([O])CCO + [H] | 105.9 |
| tert-butyl | C=CCC(O)CC(C)(C)C | C=CCC([O])CC(C)(C)C + [H] | 106.6 |
| aminomethyl | C=CCC(O)CCN | C=CCC([O])CCN + [H] | 107.2 |
| benzyl | C=CCC(O)CCc1ccccc1 | C=CCC([O])CCc1ccccc1 + [H] | 107.2 |
| phenyl | C=CCC(O)Cc1ccccc1 | C=CCC([O])Cc1ccccc1 + [H] | 107.2 |
| methoxy | C=CCC(O)COC | C=CCC([O])COC + [H] | 107.7 |
| acetoxy | C=CCC(O)COC(C)=O | C=CCC([O])COC(C)=O + [H] | 107.8 |
| ethynyl | C#CCC(O)CC=C | C#CCC([O])CC=C + [H] | 107.8 |
| fluoro | C=CCC(O)CF | C=CCC([O])CF + [H] | 108.2 |
| carboxy | C=CCC(O)CC(=O)O | C=CCC([O])CC(=O)O + [H] | 108.6 |
| carbamoyl | C=CCC(O)CC(N)=O | C=CCC([O])CC(N)=O + [H] | 108.8 |
| methoxycarbonyl | C=CCC(O)CC(=O)OC | C=CCC([O])CC(=O)OC + [H] | 109.7 |

| substituent | molecule | product | bond dissociation enthalpy (kcal/mol) |
| --- | --- | --- | --- |
| propynyl | C=CCNC(C#CC)C(=O)O | C=CC[NH] + CC#C[CH]C(=O)O | 67.0 |
| dimethylamino | C=CCNC(C(=O)O)N(C)C | C=CC[NH] + CN(C)[CH]C(=O)O | 68.3 |
| mercapto | C=CCNC(S)C(=O)O | C=CC[NH] + O=C(O)[CH]S | 69.2 |
| 4-pyridyl | C=CCNC(C(=O)O)c1ccncc1 | C=CC[NH] + O=C(O)[CH]c1ccncc1 | 69.4 |
| acetamido | C=CCNC(NC(C)=O)C(=O)O | C=CC[NH] + CC(=O)N[CH]C(=O)O | 72.1 |
| H | C=CCNCC(=O)O | C=CC[NH] + [CH2]C(=O)O | 78.9 |
| nitro | C=CCNC(C(=O)O)[N+](=O)[O-] | C=CC[NH] + O=C(O)[CH][N+](=O)[O-] | 85.5 |

Deprotonation enthalpy:

| substituent | molecule | product | deprotonation enthalpy (kcal/mol) |
| --- | --- | --- | --- |
| trifluoromethyl | O=P(O)(O)OP(=O)(O)OCC(F)(F)F | O=P([O-])(O)OP(=O)(O)OCC(F)(F)F | 302.7 |
| carboxymethyl | O=C(O)CCOP(=O)(O)OP(=O)(O)O | O=C(O)CCOP(=O)(O)OP(=O)([O-])O | 304.5 |
| nitro | O=[N+]([O-])COP(=O)(O)OP(=O)(O)O | O=[N+]([O-])COP(=O)(O)OP(=O)([O-])O | 304.9 |
| acetoxy | CC(=O)OCOP(=O)(O)OP(=O)(O)O | CC(=O)OCOP(=O)(O)OP(=O)([O-])O | 308.1 |
| methylthio | CSCOP(=O)(O)OP(=O)(O)O | CSCOP(=O)(O)OP(=O)([O-])O | 309.3 |
| 4-methoxyphenyl | COc1ccc(COP(=O)(O)OP(=O)(O)O)cc1 | COc1ccc(COP(=O)(O)OP(=O)([O-])O)cc1 | 309.4 |
| 2-furyl | O=P(O)(O)OP(=O)(O)OCc1ccco1 | O=P([O-])(O)OP(=O)(O)OCc1ccco1 | 310.0 |
| mercapto | O=P(O)(O)OP(=O)(O)OCS | O=P([O-])(O)OP(=O)(O)OCS | 310.1 |
| trimethylsilyl | C[Si](C)(C)COP(=O)(O)OP(=O)(O)O | C[Si](C)(C)COP(=O)(O)OP(=O)([O-])O | 310.2 |
| allyl | C=CCCOP(=O)(O)OP(=O)(O)O | C=CCCOP(=O)(O)OP(=O)([O-])O | 311.3 |
| methoxycarbonyl | COC(=O)COP(=O)(O)OP(=O)(O)O | COC(=O)COP(=O)(O)OP(=O)([O-])O | 312.8 |
| 2-oxopropyl | CC(=O)CCOP(=O)(O)OP(=O)(O)O | CC(=O)CCOP(=O)(O)OP(=O)([O-])O | 319.0 |